## Reaction thermochemistry, computed (isolated molecules, 298.15 K, machine-learned potential, ±0.03 eV)

reaction: type; reaction enthalpy (eV)
C=CCCC(N=O)NC(C)=O + water (O) = CC(=O)NC(CCC(C)O)N=O: addition of water to the C=C bond; -0.578
C=CCCC(N=O)NC(C)=O + 1,3-butadiene (C=CC=C) = CC(=O)NC(CCC1CC=CCC1)N=O: Diels-Alder reaction with 1,3-butadiene; -1.716
C=CCCC(N=O)NC(C)=O + hydrogen ([H][H]) = CCCCC(N=O)NC(C)=O: hydrogenation of the C=C bond; -1.301
C=CCCC(N=O)NC(C)=O + water (O) = C=CCCC(N)N=O + acetic acid (CC(=O)O): hydrolysis of the C(=O)-N bond; 0.124
C=CCCC(N=O)NC(C)=O + hydrogen chloride (Cl) = CC(=O)NC(CCC(C)Cl)N=O: addition of hydrogen chloride to the C=C bond; -0.792
C=CCCC(N=O)NC(C)=O + chlorine (ClCl) = C=CCCC(Cl)(N=O)NC(C)=O + hydrogen chloride (Cl): chlorination of a saturated carbon; -1.252
C=CCCC(N=O)NC(C)=O + hydrogen bromide (Br) = CC(=O)NC(CCCCBr)N=O: addition of hydrogen bromide to the C=C bond; -0.715
C=CCCC(N=O)NC(C)=O + water (O) = CC(=O)NC(CCCCO)N=O: addition of water to the C=C bond; -0.359
O=C1NC(=O)C([N+](=O)[O-])N1 + 3 hydrogen ([H][H]) = NC1NC(=O)NC1=O + 2 water (O): reduction of the nitro group with hydrogen; -4.897
O=C1NC(=O)C([N+](=O)[O-])N1 + chlorine (ClCl) = O=C1NC(=O)C(Cl)([N+](=O)[O-])N1 + hydrogen chloride (Cl): chlorination of a saturated carbon; -0.995
CC#CCC(=NC)c1ccc(C)cc1 + hydrogen ([H][H]) = CC#CCC(NC)c1ccc(C)cc1: hydrogenation of the C=N bond; -0.949
CC#CCC(=NC)c1ccc(C)cc1 + hydrogen ([H][H]) = CC=CCC(=NC)c1ccc(C)cc1: hydrogenation of the C#C bond to C=C; -1.722
CC#CCC(=NC)c1ccc(C)cc1 + chlorine (ClCl) = CN=C(CC#CCCl)c1ccc(C)cc1 + hydrogen chloride (Cl): chlorination of a saturated carbon; -1.050
CC#CCC(=NC)c1ccc(C)cc1 + methane (C) = C#CCC(=NC)c1ccc(C)cc1 + ethane (CC): exchange of groups with methane; 0.307
CC#CCC(=NC)c1ccc(C)cc1 + methane (C) = propyne (C#CC) + CCC(=NC)c1ccc(C)cc1: exchange of groups with methane; 0.246
CC#CCC(=NC)c1ccc(C)cc1 + chlorine (ClCl) = CC#CCC(=NC)c1ccc(CCl)cc1 + hydrogen chloride (Cl): chlorination of a saturated carbon; -1.180
CC#CCC(=NC)c1ccc(C)cc1 + chlorine (ClCl) = CC#CCC(=NC)c1ccc(C)cc1Cl + hydrogen chloride (Cl): chlorination of the aromatic ring; -1.172
CC#CCC(=NC)c1ccc(C)cc1 + chlorine (ClCl) = CC#CCC(=NC)c1ccc(C)c(Cl)c1 + hydrogen chloride (Cl): chlorination of the aromatic ring; -1.317